Distorted molecules, calculated positions (pm), relaxed positions (pm), forces (nN, ±0.014) and work on the way back, half of force times distance (zJ). Atoms in the order of the SMILES, hydrogens last

C#CC[C@@H](Br)CC(=O)O

Positions:
C1 159.3 9.8 240.4
C2 56.8 -25.3 187.5
C3 -65.9 -66.9 120.3
C4 -115.6 33.9 17.1
Br5 -184.6 211.6 116.4
C6 -11.5 74.6 -85.2
C7 26.4 -39.9 -175.3
O8 -27.2 -147.7 -178.7
O9 128.9 -6.8 -255.9
H10 248.9 40.5 288.6
H11 -48.7 -161.0 67.9
H12 -144.3 -84.0 194.0
H13 -203.8 -6.4 -31.8
H14 78.2 112.3 -36.1
H15 -49.2 154.9 -148.5
H16 146.2 -83.7 -311.5

Relaxed positions:
C1 159.3 9.8 240.4
C2 56.8 -25.3 187.5
C3 -65.9 -66.9 120.3
C4 -115.6 33.9 17.1
Br5 -178.3 195.5 107.3
C6 -11.5 74.6 -85.2
C7 26.4 -39.9 -175.3
O8 -27.2 -147.7 -178.7
O9 128.9 -6.8 -255.9
H10 248.9 40.5 288.6
H11 -48.7 -161.0 67.9
H12 -144.3 -84.0 194.0
H13 -203.8 -6.4 -31.8
H14 78.2 112.3 -36.1
H15 -49.2 154.9 -148.5
H16 146.2 -83.7 -311.5

Forces:
C1 -0.066 -0.027 -0.033
C2 0.103 0.010 0.040
C3 -0.188 0.681 0.330
C4 -0.356 1.206 0.776
Br5 1.119 -2.830 -1.597
C6 -0.132 0.573 0.417
C7 -0.048 -0.158 -0.080
O8 0.024 0.068 0.025
O9 -0.082 0.073 0.122
H10 -0.021 -0.004 -0.010
H11 -0.055 0.026 -0.136
H12 -0.002 -0.034 0.008
H13 -0.285 0.452 0.220
H14 -0.010 -0.008 -0.040
H15 0.007 0.016 -0.017
H16 -0.006 -0.047 -0.019

Work:
C1 0
C2 0
C3 0
C4 0
Br5 34
C6 0
C7 0
O8 0
O9 0
H10 0
H11 0
H12 0
H13 0
H14 0
H15 0
H16 0

Sum of the work: 34 zJ. Energy above the relaxed shape: 39 zJ

CC(=O)C/C=C\c1cccc(O)c1

Positions:
C1 -7.0 1.7 387.3
C2 46.1 -40.8 256.9
O3 154.1 -58.1 219.9
C4 -71.7 -100.4 165.3
C5 -142.3 39.6 114.3
C6 -143.2 83.9 -20.1
C7 -55.5 46.5 -118.2
C8 -88.4 74.6 -258.2
C9 -16.1 44.2 -371.6
C10 110.4 -10.8 -332.6
C11 157.4 -26.8 -211.6
O12 287.3 -88.7 -186.6
C13 75.6 4.5 -93.4
H14 -48.3 -85.6 454.3
H15 85.6 42.0 447.8
H16 -81.3 69.0 381.2
H17 -147.5 -146.1 211.1
H18 -36.7 -143.7 79.0
H19 -212.2 68.8 177.0
H20 -203.5 182.6 -24.3
H21 -208.6 123.6 -277.5
H22 -46.8 57.7 -454.8
H23 184.6 -35.3 -432.9
H24 305.0 -93.2 -92.4
H25 114.7 -4.8 -1.8

Relaxed positions:
C1 -0.3 -0.7 388.1
C2 35.9 -50.8 250.9
O3 151.3 -62.2 215.5
C4 -79.4 -86.7 158.5
C5 -151.4 36.1 109.8
C6 -138.1 94.5 -10.2
C7 -49.7 56.1 -121.1
C8 -94.7 73.5 -252.3
C9 -13.9 37.1 -359.4
C10 112.9 -15.5 -338.3
C11 158.6 -30.6 -207.8
O12 284.2 -80.6 -190.2
C13 78.7 5.2 -99.9
H14 -40.5 -83.8 446.4
H15 87.6 39.2 437.7
H16 -78.1 75.3 382.0
H17 -150.0 -148.3 214.8
H18 -40.2 -144.9 75.5
H19 -223.4 79.4 178.1
H20 -203.6 178.5 -30.9
H21 -193.1 114.7 -270.0
H22 -49.8 50.2 -460.5
H23 177.0 -43.7 -420.5
H24 301.8 -87.1 -96.0
H25 118.3 -4.9 0.2

Forces:
C1 7.103 -3.300 6.298
C2 -10.716 -5.355 -0.727
O3 8.252 0.774 -1.324
C4 2.621 11.217 -1.140
C5 5.213 -5.852 -8.335
C6 -4.154 3.843 10.433
C7 4.642 0.234 -6.986
C8 -8.107 2.004 -0.029
C9 7.528 -3.289 21.996
C10 2.533 -0.266 -12.987
C11 2.680 -2.100 9.390
O12 -3.102 1.876 -2.040
C13 -1.557 -0.281 -8.838
H14 1.386 2.016 -2.774
H15 -3.133 -0.648 -1.484
H16 -3.890 4.020 -0.480
H17 -4.008 -3.426 3.390
H18 1.631 -2.377 -2.531
H19 -4.948 3.183 4.524
H20 1.212 -2.957 -1.154
H21 5.915 -2.352 1.157
H22 -5.575 2.627 -16.801
H23 -2.994 0.695 5.147
H24 -0.625 0.305 0.084
H25 2.093 -0.590 5.213

Work:
C1 30
C2 84
O3 -10
C4 71
C5 5
C6 61
C7 25
C8 24
C9 154
C10 41
C11 23
O12 16
C13 26
H14 18
H15 5
H16 6
H17 15
H18 3
H19 47
H20 10
H21 61
H22 46
H23 40
H24 2
H25 9

Sum of the work: 814 zJ. Energy above the relaxed shape: 821 zJ